Calculated electron affinities of radicals (isolated molecules, 298.15 K, ±0.4 kcal/mol)

radical	anion	electron affinity (kcal/mol)
[CH2]C(=O)OC=CC	[CH2-]C(=O)OC=CC	47.8